# Computed conformers (isolated molecules, atoms numbered as in the SMILES, hydrogens last, from a machine-learned potential, ±0.4 kJ/mol)

## NS(=O)(=O)c1nc2c([nH]1)CCC(B(O)O)CC2

conformer: shape, energy above the lowest (kJ/mol)
1: H18-N1-S2-O3 -50°; N1-S2-C5-N6 53°; C11-C12-B13-O14 159°; C12-B13-O14-H26 -2°; C12-B13-O15-H27 -178°, 0.00
2: H18-N1-S2-O3 -49°; N1-S2-C5-N6 1°; C11-C12-B13-O14 -13°; C12-B13-O14-H26 0°; C12-B13-O15-H27 179°, 2.87
3: H18-N1-S2-O3 -178°; N1-S2-C5-N6 51°; C11-C12-B13-O14 -20°; C12-B13-O14-H26 -175°; C12-B13-O15-H27 176°, 7.29
4: H18-N1-S2-O3 178°; N1-S2-C5-N6 50°; C11-C12-B13-O14 176°; C12-B13-O14-H26 180°; C12-B13-O15-H27 -180°, 9.11
5: H18-N1-S2-O3 -50°; N1-S2-C5-N6 -49°; C11-C12-B13-O14 175°; C12-B13-O14-H26 179°; C12-B13-O15-H27 -179°, 12.88

## COC(=O)c1cnccc1C1CC1

1: C1-O2-C3-O4 2°; O2-C3-C5-C6 22°; C9-C10-C11-C12 -96°, 0.00
2: C1-O2-C3-O4 -1°; O2-C3-C5-C6 -14°; C9-C10-C11-C12 22°, 0.11
3: C1-O2-C3-O4 2°; O2-C3-C5-C6 -150°; C9-C10-C11-C12 -33°, 3.97

## O=C(N[C@@H]1CC[C@@H]2CCCCCC[C@@H]21)c1ccnnc1

1: O1-C2-N3-C4 3°; C2-N3-C4-C5 -169°; O1-C2-C15-C16 -16°, 0.00
2: O1-C2-N3-C4 2°; C2-N3-C4-C5 -108°; O1-C2-C15-C16 -15°, 0.89
3: O1-C2-N3-C4 0°; C2-N3-C4-C5 -165°; O1-C2-C15-C16 10°, 3.24
4: O1-C2-N3-C4 0°; C2-N3-C4-C5 -166°; O1-C2-C15-C16 -149°, 3.36
5: O1-C2-N3-C4 4°; C2-N3-C4-C5 -171°; O1-C2-C15-C16 153°, 6.10

## O=C(N[C@@H]1CC[C@@H]2CCCCCC[C@H]21)c1ccnnc1

1: O1-C2-N3-C4 1°; C2-N3-C4-C5 -115°; O1-C2-C15-C16 23°, 0.00
2: O1-C2-N3-C4 -1°; C2-N3-C4-C5 -119°; O1-C2-C15-C16 20°, 1.47
3: O1-C2-N3-C4 -1°; C2-N3-C4-C5 56°; O1-C2-C15-C16 -20°, 1.75
4: O1-C2-N3-C4 0°; C2-N3-C4-C5 -134°; O1-C2-C15-C16 -151°, 2.37
5: O1-C2-N3-C4 -2°; C2-N3-C4-C5 61°; O1-C2-C15-C16 -157°, 2.49

## O=C(N[C@@H]1CC[C@H]2CCCCCC[C@@H]21)c1ccnnc1

1: O1-C2-N3-C4 3°; C2-N3-C4-C5 -165°; O1-C2-C15-C16 -19°, 0.00
2: O1-C2-N3-C4 -1°; C2-N3-C4-C5 -163°; O1-C2-C15-C16 13°, 0.59
3: O1-C2-N3-C4 1°; C2-N3-C4-C5 -160°; O1-C2-C15-C16 22°, 0.62
4: O1-C2-N3-C4 -4°; C2-N3-C4-C5 -91°; O1-C2-C15-C16 19°, 3.44
5: O1-C2-N3-C4 4°; C2-N3-C4-C5 -80°; O1-C2-C15-C16 154°, 4.77

## O=C(N[C@@H]1CC[C@H]2CCCCCC[C@H]21)c1ccnnc1

1: O1-C2-N3-C4 -1°; C2-N3-C4-C5 -169°; O1-C2-C15-C16 20°, 0.00
2: O1-C2-N3-C4 3°; C2-N3-C4-C5 -141°; O1-C2-C15-C16 0°, 1.00
3: O1-C2-N3-C4 -2°; C2-N3-C4-C5 -165°; O1-C2-C15-C16 19°, 2.82
4: O1-C2-N3-C4 3°; C2-N3-C4-C5 -170°; O1-C2-C15-C16 154°, 2.92
5: O1-C2-N3-C4 -1°; C2-N3-C4-C5 -92°; O1-C2-C15-C16 -16°, 3.28